Calculated conformers (isolated molecules, atoms numbered as in the SMILES, hydrogens last, ±0.1 kcal/mol):

COC(=O)[C@@H]1C[C@H](c2ccccc2)C(=O)O1:

conformer  shape                                                energy above the lowest (kcal/mol)
1          C1-O2-C3-O4 3°; O2-C3-C5-C6 114°; C6-C7-C8-C9 -166°  0.00
2          C1-O2-C3-O4 4°; O2-C3-C5-C6 121°; C6-C7-C8-C9 61°    0.18
3          C1-O2-C3-O4 -1°; O2-C3-C5-C6 84°; C6-C7-C8-C9 -72°   0.76
4          C1-O2-C3-O4 -1°; O2-C3-C5-C6 85°; C6-C7-C8-C9 103°   0.77
5          C1-O2-C3-O4 -1°; O2-C3-C5-C6 -97°; C6-C7-C8-C9 108°  0.88

CO[C@@H]1C[C@@H](C#N)C(=O)O1:

conformer  shape              energy above the lowest (kcal/mol)
1          C1-O2-C3-C4 -179°  0.00
2          C1-O2-C3-C4 -175°  1.90
3          C1-O2-C3-C4 -89°   3.84
4          C1-O2-C3-C4 56°    3.92
5          C1-O2-C3-C4 57°    4.94